Calculated positions (Å), relaxed molecules. Atoms in the order of the SMILES, hydrogens last

OCC=C=CC(F)F:

O1: at (2.886, -0.804, 0.292)
C2: at (1.601, -1.362, 0.508)
C3: at (0.645, -1.001, -0.596)
C4: at (-0.489, -0.388, -0.383)
C5: at (-1.615, 0.233, -0.143)
C6: at (-1.692, 1.722, -0.128)
F7: at (-2.629, 2.149, -1.015)
F8: at (-2.097, 2.156, 1.096)
H9: at (2.798, 0.151, 0.296)
H10: at (1.186, -1.060, 1.471)
H11: at (1.753, -2.439, 0.524)
H12: at (0.934, -1.258, -1.608)
H13: at (-2.534, -0.303, 0.052)
H14: at (-0.746, 2.202, -0.368)

Bonds of each atom but hydrogen, with their lengths:
O1: C2 1.417, H9 0.959
C2: O1 1.417, C3 1.504, H10 1.091, H11 1.088
C3: C2 1.504, C4 1.307, H12 1.083
C4: C3 1.307, C5 1.308
C5: C4 1.308, C6 1.491, H13 1.082
C6: C5 1.491, F7 1.359, F8 1.360, H14 1.088
F7: C6 1.359
F8: C6 1.360

Angles: O1–C2–C3 112°, C2–C3–C4 123°, C3–C4–C5 179°, C4–C5–C6 121°, C5–C6–F7 110°, C5–C6–F8 110°, F7–C6–F8 106°

F[C@@H]1C[C@H]1/C=C\CCl:

F1: at (-2.987, -0.706, -1.210)
C2: at (-1.959, -0.619, -0.314)
C3: at (-1.346, 0.716, -0.102)
C4: at (-0.595, -0.370, -0.859)
C5: at (0.561, -1.091, -0.271)
C6: at (1.594, -0.541, 0.375)
C7: at (1.799, 0.919, 0.567)
Cl8: at (1.550, 1.371, 2.292)
H9: at (-2.089, -1.297, 0.517)
H10: at (-1.749, 1.526, -0.690)
H11: at (-1.024, 0.968, 0.898)
H12: at (-0.585, -0.246, -1.936)
H13: at (0.550, -2.170, -0.379)
H14: at (2.354, -1.187, 0.793)
H15: at (1.107, 1.516, -0.015)
H16: at (2.819, 1.210, 0.333)

Bonds of each atom but hydrogen, with their lengths:
F1: C2 1.366
C2: F1 1.366, C3 1.484, C4 1.490, H9 1.080
C3: C2 1.484, C4 1.522, H10 1.079, H11 1.080
C4: C2 1.490, C3 1.522, C5 1.484, H12 1.084
C5: C4 1.484, C6 1.337, H13 1.084
C6: C5 1.337, C7 1.487, H14 1.081
C7: C6 1.487, Cl8 1.801, H15 1.084, H16 1.086
Cl8: C7 1.801

Angles: F1–C2–C3 117°, F1–C2–C4 117°, C3–C2–C4 62°, C2–C3–C4 59°, C2–C4–C3 59°, C2–C4–C5 119°, C3–C4–C5 122°, C4–C5–C6 126°, C5–C6–C7 125°, C6–C7–Cl8 111°

C5=C6 Z: C4 and C7 on the same side

C=C[C@@H](O/C=C/CCl)c1ccc(C)cc1:

C1: at (1.352, -1.481, 3.379)
C2: at (0.461, -1.597, 2.398)
C3: at (0.728, -1.154, 0.993)
O4: at (0.520, -2.303, 0.167)
C5: at (0.995, -2.242, -1.097)
C6: at (1.573, -1.210, -1.716)
C7: at (2.051, -1.353, -3.112)
Cl8: at (3.851, -1.239, -3.207)
C9: at (-0.184, -0.012, 0.606)
C10: at (-1.487, -0.250, 0.183)
C11: at (-2.330, 0.813, -0.124)
C12: at (-1.895, 2.132, -0.014)
C13: at (-2.800, 3.282, -0.360)
C14: at (-0.588, 2.362, 0.414)
C15: at (0.258, 1.304, 0.720)
H16: at (2.340, -1.081, 3.195)
H17: at (1.117, -1.778, 4.390)
H18: at (-0.529, -1.997, 2.585)
H19: at (1.771, -0.838, 0.904)
H20: at (0.853, -3.192, -1.597)
H21: at (1.708, -0.251, -1.239)
H22: at (1.783, -2.317, -3.534)
H23: at (1.685, -0.561, -3.758)
H24: at (-1.838, -1.268, 0.082)
H25: at (-3.341, 0.613, -0.454)
H26: at (-2.826, 4.014, 0.445)
H27: at (-3.817, 2.938, -0.540)
H28: at (-2.455, 3.793, -1.258)
H29: at (-0.227, 3.378, 0.505)
H30: at (1.271, 1.502, 1.050)

Bonds of each atom but hydrogen, with their lengths:
C1: C2 1.330, H16 1.082, H17 1.080
C2: C1 1.330, C3 1.497, H18 1.084
C3: C2 1.497, O4 1.430, C9 1.512, H19 1.093
O4: C3 1.430, C5 1.352
C5: O4 1.352, C6 1.335, H20 1.083
C6: C5 1.335, C7 1.482, H21 1.080
C7: C6 1.482, Cl8 1.806, H22 1.086, H23 1.086
Cl8: C7 1.806
C9: C3 1.512, C10 1.390, C15 1.393
C10: C9 1.390, C11 1.391, H24 1.082
C11: C10 1.391, C12 1.393, H25 1.082
C12: C11 1.393, C13 1.504, C14 1.394
C13: C12 1.504, H26 1.088, H27 1.089, H28 1.089
C14: C12 1.394, C15 1.389, H29 1.082
C15: C9 1.393, C14 1.389, H30 1.084

Angles: C1–C2–C3 123°, C2–C3–O4 106°, C2–C3–C9 111°, O4–C3–C9 112°, C3–O4–C5 117°, O4–C5–C6 128°, C5–C6–C7 120°, C6–C7–Cl8 111°, C3–C9–C10 121°, C3–C9–C15 120°, C10–C9–C15 119°, C9–C10–C11 120°, C10–C11–C12 121°, C11–C12–C13 121°, C11–C12–C14 118°, C13–C12–C14 121°, C12–C14–C15 121°, C9–C15–C14 121°

C3 [C@@H]: H19, O4, C9 clockwise seen from C2
C5=C6 E: O4 and C7 on opposite sides

C=CO[C@@H](/C=C/CCl)CO:

C1: at (2.522, -0.036, -0.273)
C2: at (1.929, 0.822, 0.555)
O3: at (0.634, 1.242, 0.541)
C4: at (-0.179, 0.840, -0.555)
C5: at (-0.713, -0.553, -0.418)
C6: at (-0.583, -1.314, 0.667)
C7: at (-1.170, -2.675, 0.765)
Cl8: at (0.125, -3.913, 0.904)
C9: at (-1.310, 1.852, -0.598)
O10: at (-0.836, 3.156, -0.847)
H11: at (3.568, -0.246, -0.121)
H12: at (2.008, -0.547, -1.071)
H13: at (2.459, 1.293, 1.370)
H14: at (0.404, 0.932, -1.478)
H15: at (-1.261, -0.929, -1.276)
H16: at (-0.018, -0.957, 1.518)
H17: at (-1.783, -2.792, 1.654)
H18: at (-1.753, -2.927, -0.116)
H19: at (-1.858, 1.797, 0.348)
H20: at (-1.993, 1.602, -1.408)
H21: at (-0.193, 3.352, -0.162)

Bonds of each atom but hydrogen, with their lengths:
C1: C2 1.332, H11 1.078, H12 1.078
C2: C1 1.332, O3 1.361, H13 1.080
O3: C2 1.361, C4 1.423
C4: O3 1.423, C5 1.498, C9 1.518, H14 1.096
C5: C4 1.498, C6 1.332, H15 1.085
C6: C5 1.332, C7 1.485, H16 1.082
C7: C6 1.485, Cl8 1.797, H17 1.086, H18 1.086
Cl8: C7 1.797
C9: C4 1.518, O10 1.410, H19 1.095, H20 1.089
O10: C9 1.410, H21 0.960

Angles: C1–C2–O3 128°, C2–O3–C4 118°, O3–C4–C5 113°, O3–C4–C9 105°, C5–C4–C9 111°, C4–C5–C6 125°, C5–C6–C7 123°, C6–C7–Cl8 111°, C4–C9–O10 112°

C4 [C@@H]: H14, C5, C9 clockwise seen from O3
C5=C6 E: C4 and C7 on opposite sides

CO/C(CCF)=N/C[Si](C)(C)C:

C1: at (-3.076, -1.580, -0.446)
O2: at (-1.780, -2.143, -0.626)
C3: at (-0.761, -1.449, -0.058)
C4: at (0.528, -2.192, -0.281)
C5: at (0.635, -3.419, 0.596)
F6: at (0.713, -3.032, 1.929)
N7: at (-0.981, -0.363, 0.550)
C8: at (0.105, 0.384, 1.161)
Si9: at (0.650, 1.798, 0.035)
C10: at (1.367, 1.092, -1.542)
C11: at (-0.832, 2.855, -0.368)
C12: at (1.946, 2.801, 0.933)
H13: at (-3.760, -2.267, -0.933)
H14: at (-3.131, -0.594, -0.901)
H15: at (-3.310, -1.487, 0.612)
H16: at (0.553, -2.518, -1.321)
H17: at (1.385, -1.544, -0.110)
H18: at (-0.241, -4.057, 0.488)
H19: at (1.535, -3.985, 0.368)
H20: at (0.958, -0.237, 1.452)
H21: at (-0.278, 0.826, 2.084)
H22: at (1.619, 1.892, -2.240)
H23: at (2.277, 0.522, -1.350)
H24: at (0.653, 0.433, -2.038)
H25: at (-1.603, 2.260, -0.859)
H26: at (-0.560, 3.676, -1.034)
H27: at (-1.266, 3.286, 0.534)
H28: at (2.809, 2.188, 1.198)
H29: at (1.545, 3.228, 1.853)
H30: at (2.303, 3.625, 0.313)

Bonds of each atom but hydrogen, with their lengths:
C1: O2 1.424, H13 1.085, H14 1.087, H15 1.088
O2: C1 1.424, C3 1.357
C3: O2 1.357, C4 1.504, N7 1.264
C4: C3 1.504, C5 1.512, H16 1.090, H17 1.088
C5: C4 1.512, F6 1.390, H18 1.089, H19 1.087
F6: C5 1.390
N7: C3 1.264, C8 1.453
C8: N7 1.453, Si9 1.888, H20 1.095, H21 1.093
Si9: C8 1.888, C10 1.871, C11 1.864, C12 1.869
C10: Si9 1.871, H22 1.091, H23 1.091, H24 1.091
C11: Si9 1.864, H25 1.091, H26 1.092, H27 1.090
C12: Si9 1.869, H28 1.091, H29 1.091, H30 1.091

Angles: C1–O2–C3 115°, O2–C3–C4 109°, O2–C3–N7 121°, C4–C3–N7 130°, C3–C4–C5 112°, C4–C5–F6 110°, C3–N7–C8 121°, N7–C8–Si9 110°, C8–Si9–C10 109°, C8–Si9–C11 109°, C8–Si9–C12 108°, C10–Si9–C11 110°, C10–Si9–C12 110°, C11–Si9–C12 111°

C3=N7 E: O2 and C8 on opposite sides

Cc1cccc(Cc2ccc(F)cc2)c1:

C1: at (3.470, 0.382, 1.255)
C2: at (2.556, 0.642, 0.090)
C3: at (2.796, 1.703, -0.785)
C4: at (1.933, 1.954, -1.843)
C5: at (0.820, 1.142, -2.045)
C6: at (0.566, 0.074, -1.189)
C7: at (-0.625, -0.826, -1.403)
C8: at (-1.607, -0.821, -0.256)
C9: at (-2.057, 0.382, 0.293)
C10: at (-2.989, 0.397, 1.322)
C11: at (-3.465, -0.811, 1.801)
F12: at (-4.368, -0.803, 2.798)
C13: at (-3.039, -2.022, 1.292)
C14: at (-2.106, -2.014, 0.260)
C15: at (1.438, -0.159, -0.126)
H16: at (3.567, -0.684, 1.448)
H17: at (4.463, 0.789, 1.072)
H18: at (3.083, 0.848, 2.163)
H19: at (3.666, 2.329, -0.636)
H20: at (2.129, 2.776, -2.516)
H21: at (0.152, 1.333, -2.875)
H22: at (-0.283, -1.850, -1.566)
H23: at (-1.137, -0.522, -2.319)
H24: at (-1.666, 1.318, -0.085)
H25: at (-3.345, 1.322, 1.753)
H26: at (-3.431, -2.943, 1.698)
H27: at (-1.764, -2.955, -0.151)
H28: at (1.240, -0.985, 0.548)

Bonds of each atom but hydrogen, with their lengths:
C1: C2 1.503, H16 1.088, H17 1.089, H18 1.092
C2: C1 1.503, C3 1.396, C15 1.392
C3: C2 1.396, C4 1.388, H19 1.082
C4: C3 1.388, C5 1.392, H20 1.080
C5: C4 1.392, C6 1.392, H21 1.082
C6: C5 1.392, C7 1.508, C15 1.395
C7: C6 1.508, C8 1.510, H22 1.092, H23 1.093
C8: C7 1.510, C9 1.397, C14 1.392
C9: C8 1.397, C10 1.388, H24 1.083
C10: C9 1.388, C11 1.384, H25 1.081
C11: C10 1.384, F12 1.345, C13 1.381
F12: C11 1.345
C13: C11 1.381, C14 1.391, H26 1.080
C14: C8 1.392, C13 1.391, H27 1.082
C15: C2 1.392, C6 1.395, H28 1.084

Angles: C1–C2–C3 121°, C1–C2–C15 121°, C3–C2–C15 119°, C2–C3–C4 121°, C3–C4–C5 120°, C4–C5–C6 120°, C5–C6–C7 121°, C5–C6–C15 119°, C7–C6–C15 120°, C6–C7–C8 114°, C7–C8–C9 121°, C7–C8–C14 121°, C9–C8–C14 118°, C8–C9–C10 121°, C9–C10–C11 119°, C10–C11–F12 119°, C10–C11–C13 122°, F12–C11–C13 119°, C11–C13–C14 118°, C8–C14–C13 121°, C2–C15–C6 122°

COC(=O)/C=C/CCO:

C1: at (-0.331, 3.696, -1.119)
O2: at (-0.589, 2.290, -1.185)
C3: at (-0.233, 1.609, -0.083)
O4: at (0.260, 2.127, 0.890)
C5: at (-0.527, 0.168, -0.239)
C6: at (-0.296, -0.682, 0.765)
C7: at (-0.520, -2.154, 0.692)
C8: at (0.811, -2.902, 0.655)
O9: at (1.544, -2.628, -0.523)
H10: at (0.734, 3.878, -0.995)
H11: at (-0.866, 4.138, -0.283)
H12: at (-0.684, 4.101, -2.060)
H13: at (-0.948, -0.155, -1.180)
H14: at (0.125, -0.275, 1.680)
H15: at (-1.080, -2.487, 1.569)
H16: at (-1.093, -2.410, -0.199)
H17: at (1.399, -2.660, 1.546)
H18: at (0.632, -3.975, 0.653)
H19: at (1.663, -1.677, -0.584)

Bonds of each atom but hydrogen, with their lengths:
C1: O2 1.431, H10 1.088, H11 1.087, H12 1.084
O2: C1 1.431, C3 1.343
C3: O2 1.343, O4 1.208, C5 1.479
O4: C3 1.208
C5: C3 1.479, C6 1.336, H13 1.080
C6: C5 1.336, C7 1.491, H14 1.086
C7: C6 1.491, C8 1.527, H15 1.093, H16 1.090
C8: C7 1.527, O9 1.414, H17 1.095, H18 1.088
O9: C8 1.414, H19 0.960

Angles: C1–O2–C3 114°, O2–C3–O4 123°, O2–C3–C5 111°, O4–C3–C5 126°, C3–C5–C6 120°, C5–C6–C7 124°, C6–C7–C8 111°, C7–C8–O9 112°

C5=C6 E: C3 and C7 on opposite sides

N#C[C@@](N)(CC(F)F)OC(F)(F)F:

N1: at (-1.585, -1.258, -2.322)
C2: at (-1.109, -0.745, -1.404)
C3: at (-0.506, -0.132, -0.199)
N4: at (-1.473, 0.689, 0.422)
C5: at (-0.029, -1.251, 0.729)
C6: at (0.857, -0.774, 1.855)
F7: at (1.202, -1.844, 2.609)
F8: at (0.178, 0.084, 2.672)
O9: at (0.746, 0.546, -0.564)
C10: at (0.796, 1.335, -1.656)
F11: at (-0.327, 2.041, -1.836)
F12: at (1.003, 0.642, -2.768)
F13: at (1.799, 2.180, -1.502)
H14: at (-1.154, 1.045, 1.310)
H15: at (-1.805, 1.430, -0.174)
H16: at (-0.900, -1.747, 1.151)
H17: at (0.545, -1.970, 0.148)
H18: at (1.763, -0.272, 1.528)

Bonds of each atom but hydrogen, with their lengths:
N1: C2 1.154
C2: N1 1.154, C3 1.480
C3: C2 1.480, N4 1.412, C5 1.530, O9 1.470
N4: C3 1.412, H14 1.008, H15 1.007
C5: C3 1.530, C6 1.510, H16 1.088, H17 1.088
C6: C5 1.510, F7 1.354, F8 1.366, H18 1.086
F7: C6 1.354
F8: C6 1.366
O9: C3 1.470, C10 1.348
C10: O9 1.348, F11 1.339, F12 1.327, F13 1.321
F11: C10 1.339
F12: C10 1.327
F13: C10 1.321

Angles: N1–C2–C3 178°, C2–C3–N4 109°, C2–C3–C5 109°, C2–C3–O9 110°, N4–C3–C5 112°, N4–C3–O9 115°, C5–C3–O9 103°, C3–C5–C6 114°, C5–C6–F7 108°, C5–C6–F8 111°, F7–C6–F8 107°, C3–O9–C10 120°, O9–C10–F11 113°, O9–C10–F12 112°, O9–C10–F13 108°, F11–C10–F12 107°, F11–C10–F13 108°, F12–C10–F13 108°